# Calculated isomers (isolated molecules, 298.15 K)

## C7H11BrSSi (±0.5 kcal/mol)

| isomer | relative enthalpy (kcal/mol) |
| --- | --- |
| C[Si](C)(C)c1ccc(Br)s1 | 0.0 |
| [SiH3][C@@H](Br)CCc1cccs1 | 28.8 |
| [SiH3]CC[C@@H](Br)c1cccs1 | 28.8 |

## C8H14S (±0.19 kcal/mol)

| isomer | relative enthalpy (kcal/mol) |
| --- | --- |
| C1CSC[C@@H]2CC[C@@H]2C1 | 0.0 |
| C1CSC[C@@H]2CC[C@H]2C1 | 1.0 |

## C14H25NO (±0.3 kcal/mol)

| isomer | relative enthalpy (kcal/mol) |
| --- | --- |
| CC[C@@H]1CCC[C@H](C(=O)NC2CCCC2)C1 | 0.0 |
| CC[C@@H]1CCC[C@@H](C(=O)NC2CCCC2)C1 | 1.3 |

## C6H11BrN2O (±0.5 kcal/mol)

| isomer | relative enthalpy (kcal/mol) |
| --- | --- |
| NC(=O)N1CCC(Br)CC1 | 0.0 |
| C=CC[C@@H](N)C(=O)NCBr | 24.8 |
| N[C@@H](C(=O)NCBr)C1CC1 | 31.0 |
| CC(=O)N[C@@H]1CCN(Br)C1 | 34.0 |